Deprotonation enthalpies, calculated (gas phase, 298.15 K, machine-learned potential, ±0.02 eV)

**CC(=CCC(=O)O)CO**

ion formed,atom,deprotonation enthalpy (eV)
CC(=CCC(=O)[O-])CO,O,14.457
CC(=C[CH-]C(=O)O)CO,C,15.178

**CCc1cnccc1O**

ion formed,atom,deprotonation enthalpy (eV)
CCc1cnccc1[O-],O,14.665